## Conformers (computed, gas phase, atoms numbered as in the SMILES, hydrogens last, from a machine-learned potential, ±0.1 kcal/mol)

### CC(C)[C@H]1CN1c1ccccc1

conformer	shape	ΔE (kcal/mol)
1	C1-C2-C4-C5 -147°; C5-N6-C7-C8 56°	0.00
2	C1-C2-C4-C5 -147°; C5-N6-C7-C8 53°	0.71
3	C1-C2-C4-C5 -31°; C5-N6-C7-C8 51°	1.08
4	C1-C2-C4-C5 -161°; C5-N6-C7-C8 152°	2.98
5	C1-C2-C4-C5 -12°; C5-N6-C7-C8 141°	3.85

### CCOC[P@](C)c1nnn[nH]1

conformer	shape	ΔE (kcal/mol)
1	C1-C2-O3-C4 -177°; C2-O3-C4-P5 -173°; O3-C4-P5-C6 51°; C4-P5-C7-N8 -155°; hydrogen bond N11-H···O3 2.05 Å	0.00
2	C1-C2-O3-C4 -178°; C2-O3-C4-P5 81°; O3-C4-P5-C6 167°; C4-P5-C7-N8 143°; hydrogen bond N11-H···O3 2.18 Å	0.60
3	C1-C2-O3-C4 178°; C2-O3-C4-P5 173°; O3-C4-P5-C6 166°; C4-P5-C7-N8 138°; hydrogen bond N11-H···O3 2.21 Å	0.70
4	C1-C2-O3-C4 -72°; C2-O3-C4-P5 -169°; O3-C4-P5-C6 48°; C4-P5-C7-N8 -155°; hydrogen bond N11-H···O3 2.06 Å	1.09
5	C1-C2-O3-C4 82°; C2-O3-C4-P5 -168°; O3-C4-P5-C6 51°; C4-P5-C7-N8 -156°; hydrogen bond N11-H···O3 2.05 Å	1.27

### c1ccc([P@H]Cc2ccco2)cc1

conformer	shape	ΔE (kcal/mol)
1	C3-C4-P5-C6 -100°; C4-P5-C6-C7 -48°; P5-C6-C7-C8 107°	0.00
2	C3-C4-P5-C6 -97°; C4-P5-C6-C7 -43°; P5-C6-C7-C8 -84°	0.81
3	C3-C4-P5-C6 -97°; C4-P5-C6-C7 75°; P5-C6-C7-C8 -92°	1.35
4	C3-C4-P5-C6 -91°; C4-P5-C6-C7 63°; P5-C6-C7-C8 71°	1.74
5	C3-C4-P5-C6 -105°; C4-P5-C6-C7 -167°; P5-C6-C7-C8 -105°	1.81